Bond dissociation enthalpies (computed, gas phase, 298.15 K, ±2 kJ/mol)

CS(=O)(=O)CN=CCS

bond	radicals formed	bond dissociation enthalpy (kJ/mol)
C-H	[CH2]S(=O)(=O)CN=CCS + [H] (hydrogen atom)	438
C-H	CS(=O)(=O)CN=[C]CS + [H] (hydrogen atom)	421
C-H	CS(=O)(=O)[CH]N=CCS + [H] (hydrogen atom)	390
S-H	CS(=O)(=O)CN=CC[S] + [H] (hydrogen atom)	368
C-C	[CH]=NCS(C)(=O)=O + [CH2]S	365
C-H	CS(=O)(=O)CN=C[CH]S + [H] (hydrogen atom)	352
C-N	[CH2]S(C)(=O)=O + [N]=CCS	330
C-S	[CH3] (methyl radical) + O=[S](=O)CN=CCS	305
C-S	[CH2]C=NCS(C)(=O)=O + [SH] (sulfanyl radical)	266
C-S	C[S](=O)=O + [CH2]N=CCS	250

CS(=O)(=O)CN=CC[N+](=O)[O-]

bond	radicals formed	bond dissociation enthalpy (kJ/mol)
C-H	[CH2]S(=O)(=O)CN=CC[N+](=O)[O-] + [H] (hydrogen atom)	438
C-H	CS(=O)(=O)CN=[C]C[N+](=O)[O-] + [H] (hydrogen atom)	423
C-H	CS(=O)(=O)[CH]N=CC[N+](=O)[O-] + [H] (hydrogen atom)	380
C-C	[CH]=NCS(C)(=O)=O + [CH2][N+](=O)[O-]	377
C-H	CS(=O)(=O)CN=C[CH][N+](=O)[O-] + [H] (hydrogen atom)	373
C-N	[CH2]S(C)(=O)=O + [N]=CC[N+](=O)[O-]	330
C-S	[CH3] (methyl radical) + O=[N+]([O-])CC=NC[S](=O)=O	306
C-S	C[S](=O)=O + [CH2]N=CC[N+](=O)[O-]	245
C-N	[CH2]C=NCS(C)(=O)=O + O=[N+][O-]	194

CSCC=NCC#N

bond	radicals formed	bond dissociation enthalpy (kJ/mol)
C-C	[CH2]N=CCSC + [C]#N	442
C-H	CSC[C]=NCC#N + [H] (hydrogen atom)	415
C-H	[CH2]SCC=NCC#N + [H] (hydrogen atom)	397
C-C	[CH2]SC + [CH]=NCC#N	357
C-H	CSCC=N[CH]C#N + [H] (hydrogen atom)	348
C-H	CS[CH]C=NCC#N + [H] (hydrogen atom)	343
C-S	[CH3] (methyl radical) + N#CCN=CC[S]	317
C-N	CSCC=[N] + [CH2]C#N	275
C-S	C[S] + [CH2]C=NCC#N	266

CSCC=NCC(=O)O

bond	radicals formed	bond dissociation enthalpy (kJ/mol)
O-H	CSCC=NCC([O])=O + [H] (hydrogen atom)	461
C-O	CSCC=NC[C]=O + [OH] (hydroxyl radical)	456
C-H	CSC[C]=NCC(=O)O + [H] (hydrogen atom)	413
C-H	[CH2]SCC=NCC(=O)O + [H] (hydrogen atom)	399
C-C	[CH2]SC + [CH]=NCC(=O)O	357
C-H	CSCC=N[CH]C(=O)O + [H] (hydrogen atom)	351
C-H	CS[CH]C=NCC(=O)O + [H] (hydrogen atom)	350
C-C	[CH2]N=CCSC + O=[C]O	333
C-S	[CH3] (methyl radical) + O=C(O)CN=CC[S]	317
C-N	CSCC=[N] + [CH2]C(=O)O	295
C-S	C[S] + [CH2]C=NCC(=O)O	262

CSCC=NCC(C)(C)C

bond	radicals formed	bond dissociation enthalpy (kJ/mol)
C-H	[CH2]C(C)(C)CN=CCSC + [H] (hydrogen atom)	429
C-H	CSC[C]=NCC(C)(C)C + [H] (hydrogen atom)	411
C-H	[CH2]SCC=NCC(C)(C)C + [H] (hydrogen atom)	393
C-H	CSCC=N[CH]C(C)(C)C + [H] (hydrogen atom)	373
C-C	CSCC=NC[C](C)C + [CH3] (methyl radical)	368
C-H	CS[CH]C=NCC(C)(C)C + [H] (hydrogen atom)	352
C-C	[CH2]SC + [CH]=NCC(C)(C)C	349
C-N	CSCC=[N] + [CH2]C(C)(C)C	323
C-C	[CH2]N=CCSC + C[C](C)C (tert-butyl radical)	318
C-S	[CH3] (methyl radical) + CC(C)(C)CN=CC[S]	313
C-S	C[S] + [CH2]C=NCC(C)(C)C	263

CSCC=NCC(F)(F)F

bond	radicals formed	bond dissociation enthalpy (kJ/mol)
C-F	CSCC=NC[C](F)F + [F] (fluorine atom)	533
C-H	CSC[C]=NCC(F)(F)F + [H] (hydrogen atom)	415
C-H	[CH2]SCC=NCC(F)(F)F + [H] (hydrogen atom)	397
C-H	CSCC=N[CH]C(F)(F)F + [H] (hydrogen atom)	379
C-C	[CH2]N=CCSC + F[C](F)F	367
C-C	[CH2]SC + [CH]=NCC(F)(F)F	356
C-H	CS[CH]C=NCC(F)(F)F + [H] (hydrogen atom)	352
C-N	CSCC=[N] + [CH2]C(F)(F)F	322
C-S	[CH3] (methyl radical) + FC(F)(F)CN=CC[S]	317
C-S	C[S] + [CH2]C=NCC(F)(F)F	266

CSCC=NCC(N)=O

bond	radicals formed	bond dissociation enthalpy (kJ/mol)
N-H	CSCC=NCC([NH])=O + [H] (hydrogen atom)	484
C-N	CSCC=NC[C]=O + [NH2] (amino radical)	424
C-H	CSC[C]=NCC(N)=O + [H] (hydrogen atom)	417
C-H	[CH2]SCC=NCC(N)=O + [H] (hydrogen atom)	396
C-C	[CH2]SC + [CH]=NCC(N)=O	355
C-H	CSCC=N[CH]C(N)=O + [H] (hydrogen atom)	351
C-H	CS[CH]C=NCC(N)=O + [H] (hydrogen atom)	350
C-C	[CH2]N=CCSC + N[C]=O	322
C-S	[CH3] (methyl radical) + NC(=O)CN=CC[S]	315
C-N	CSCC=[N] + [CH2]C(N)=O	309
C-S	C[S] + [CH2]C=NCC(N)=O	262

CSCC=NCC1CC1

bond	radicals formed	bond dissociation enthalpy (kJ/mol)
C-H	CSCC=NCC1[CH]C1 + [H] (hydrogen atom)	457
C-H	CSCC=NC[C]1CC1 + [H] (hydrogen atom)	450
C-H	CSC[C]=NCC1CC1 + [H] (hydrogen atom)	411
C-H	[CH2]SCC=NCC1CC1 + [H] (hydrogen atom)	395
C-C	[CH2]N=CCSC + [CH]1CC1	367
C-H	CS[CH]C=NCC1CC1 + [H] (hydrogen atom)	356
C-C	[CH2]SC + [CH]=NCC1CC1	351
C-H	CSCC=N[CH]C1CC1 + [H] (hydrogen atom)	350
C-S	[CH3] (methyl radical) + [S]CC=NCC1CC1	316
C-N	CSCC=[N] + [CH2]C1CC1	308
C-S	C[S] + [CH2]C=NCC1CC1	266